Computed conformers (isolated molecules, atoms numbered as in the SMILES, hydrogens last, ±0.1 kcal/mol)

**CC(C)c1cccnc1C(C)C**

conformer,shape,ΔE (kcal/mol)
1,C1-C2-C4-C5 100°; N8-C9-C10-C11 64°,0.00
2,C1-C2-C4-C5 93°; N8-C9-C10-C11 85°,0.12
3,C1-C2-C4-C5 115°; N8-C9-C10-C11 61°,1.48
4,C1-C2-C4-C5 -62°; N8-C9-C10-C11 -115°,2.48

**CC(C)c1cccnc1C=O**

conformer,shape,ΔE (kcal/mol)
1,C1-C2-C4-C5 -95°; N8-C9-C10-O11 171°,0.00
2,C1-C2-C4-C5 116°; N8-C9-C10-O11 -180°,2.26
3,C1-C2-C4-C5 -21°; N8-C9-C10-O11 -11°,5.38
4,C1-C2-C4-C5 115°; N8-C9-C10-O11 -1°,7.04

**CC(C)c1cccnc1CO**

conformer,shape,ΔE (kcal/mol)
1,C1-C2-C4-C5 -62°; N8-C9-C10-O11 1°; C9-C10-O11-H24 -1°; hydrogen bond O11-H···N8 1.94 Å,0.00
2,C1-C2-C4-C5 131°; N8-C9-C10-O11 14°; C9-C10-O11-H24 -14°; hydrogen bond O11-H···N8 1.94 Å,2.09
3,C1-C2-C4-C5 -64°; N8-C9-C10-O11 113°; C9-C10-O11-H24 -62°,2.54
4,C1-C2-C4-C5 -49°; N8-C9-C10-O11 106°; C9-C10-O11-H24 -60°,2.63
5,C1-C2-C4-C5 -71°; N8-C9-C10-O11 117°; C9-C10-O11-H24 -171°,3.85

**CC(C)c1cccnc1F**

conformer,shape,ΔE (kcal/mol)
1,C1-C2-C4-C5 117°,0.00
2,C1-C2-C4-C5 62°,0.16

**CC(C)c1cccnc1[N+](=O)[O-]**

conformer,shape,ΔE (kcal/mol)
1,C1-C2-C4-C5 76°; N8-C9-N10-O11 62°,0.00
2,C1-C2-C4-C5 137°; N8-C9-N10-O11 -70°,1.54

**CC(C)c1ncccc1C(F)(F)F**

conformer,shape,ΔE (kcal/mol)
1,C1-C2-C4-N5 51°; C8-C9-C10-F11 3°,0.00
2,C1-C2-C4-N5 136°; C8-C9-C10-F11 16°,4.76